## Calculated reaction enthalpies from bond strengths (isolated molecules, 298.15 K, bond dissociation enthalpies in kcal/mol, machine-learned potential, ±0.5 kcal/mol)

CS(=O)(=O)C1CCCC1c1ccccc1 + O → Oc1ccccc1 + CS(=O)(=O)C1CCCC1; broken C-C in CS(=O)(=O)C1CCCC1c1ccccc1 101.0, O-H in O 118.6; formed C-O in Oc1ccccc1 111.3, C-H in CS(=O)(=O)C1CCCC1 97.2; ΔH 219.6 - 208.5 = 11.1 kcal/mol

CS(=O)(=O)C=CC[N+](=O)[O-] + C → CC=CS(C)(=O)=O + C[N+](=O)[O-]; broken C-C in CS(=O)(=O)C=CC[N+](=O)[O-] 98.9, C-H in C 104.7; formed C-C in CC=CS(C)(=O)=O 103.0, C-H in C[N+](=O)[O-] 101.0; ΔH 203.6 - 204.0 = -0.4 kcal/mol

C=CC1CCN(S)C1 + BrBr → SN1CCC(Br)C1 + C=CBr; broken C-C in C=CC1CCN(S)C1 98.2, Br-Br in BrBr 46.0; formed C-Br in SN1CCC(Br)C1 68.0, C-Br in C=CBr 79.8; ΔH 144.2 - 147.8 = -3.6 kcal/mol